## Calculated conformers (isolated molecules, atoms numbered as in the SMILES, hydrogens last, machine-learned potential, ±0.4 kJ/mol)

### C=C[C@@H](OC(=O)CCl)N(C)C

conformer: shape | relative energy (kJ/mol)
1: C1-C2-C3-O4 7°; C2-C3-O4-C5 -132°; C3-O4-C5-O6 2°; O4-C5-C7-Cl8 -180°; C2-C3-N9-C10 170° | 0.0
2: C1-C2-C3-O4 -149°; C2-C3-O4-C5 -135°; C3-O4-C5-O6 8°; O4-C5-C7-Cl8 73°; C2-C3-N9-C10 165° | 1.2
3: C1-C2-C3-O4 -146°; C2-C3-O4-C5 -82°; C3-O4-C5-O6 -2°; O4-C5-C7-Cl8 -72°; C2-C3-N9-C10 165° | 4.5
4: C1-C2-C3-O4 113°; C2-C3-O4-C5 -86°; C3-O4-C5-O6 -5°; O4-C5-C7-Cl8 -63°; C2-C3-N9-C10 172° | 5.9
5: C1-C2-C3-O4 108°; C2-C3-O4-C5 -88°; C3-O4-C5-O6 2°; O4-C5-C7-Cl8 61°; C2-C3-N9-C10 -180° | 12.0

### C=C[C@@H](OC(=O)CCl)OC(F)(F)F

1: C1-C2-C3-O4 10°; C2-C3-O4-C5 -123°; C3-O4-C5-O6 1°; O4-C5-C7-Cl8 -63°; C2-C3-O9-C10 152° | 0.0
2: C1-C2-C3-O4 112°; C2-C3-O4-C5 -101°; C3-O4-C5-O6 3°; O4-C5-C7-Cl8 -177°; C2-C3-O9-C10 152° | 0.4
3: C1-C2-C3-O4 -123°; C2-C3-O4-C5 -94°; C3-O4-C5-O6 5°; O4-C5-C7-Cl8 -176°; C2-C3-O9-C10 150° | 2.2
4: C1-C2-C3-O4 -125°; C2-C3-O4-C5 -98°; C3-O4-C5-O6 1°; O4-C5-C7-Cl8 -75°; C2-C3-O9-C10 150° | 3.4
5: C1-C2-C3-O4 124°; C2-C3-O4-C5 -156°; C3-O4-C5-O6 5°; O4-C5-C7-Cl8 -176°; C2-C3-O9-C10 101° | 4.4

19
C=C[C@@H](OC(=O)CCl)OC(F)(F)F conformer 1, 0.0 kJ/mol
C -0.7367 2.5488 -0.4090
C 0.3587 1.8871 -0.7670
C 0.6102 0.4566 -0.4244
O -0.5575 -0.1407 0.1067
C -0.4660 -0.6884 1.3372
O 0.5187 -0.6981 2.0196
C -1.7812 -1.3078 1.7358
Cl -3.0481 -0.0660 1.8461
O 0.9311 -0.2161 -1.6360
C 1.7246 -1.2980 -1.5134
F 1.8757 -1.8289 -2.7096
F 2.9294 -0.9861 -1.0314
F 1.2105 -2.2228 -0.6985
H -0.8549 3.5907 -0.6650
H -1.5329 2.0661 0.1388
H 1.1576 2.3641 -1.3187
H 1.4238 0.3420 0.2905
H -2.0932 -2.0328 0.9899
H -1.6698 -1.7699 2.7085

19
C=C[C@@H](OC(=O)CCl)OC(F)(F)F conformer 2, 0.4 kJ/mol
C 1.4862 -1.6249 -1.7712
C 1.3062 -0.3578 -1.4121
C 0.0608 0.0879 -0.7338
O 0.3461 0.4604 0.6174
C 0.0275 -0.4571 1.5587
O -0.4157 -1.5441 1.3318
C 0.3236 0.1428 2.9131
Cl 0.0245 -0.9931 4.2225
O -0.3958 1.2643 -1.3719
C -1.7259 1.4772 -1.3133
F -2.1877 1.4985 -0.0616
F -2.4117 0.5328 -1.9601
F -1.9766 2.6400 -1.8776
H 0.7223 -2.3696 -1.5939
H 2.4024 -1.9481 -2.2414
H 2.0602 0.4024 -1.5678
H -0.7033 -0.6856 -0.7344
H 1.3630 0.4567 2.9441
H -0.3063 1.0175 3.0514

19
C=C[C@@H](OC(=O)CCl)OC(F)(F)F conformer 3, 2.2 kJ/mol
C 0.1916 -0.1493 2.9466
C 0.2641 -0.6897 1.7351
C 0.4058 0.0921 0.4729
O -0.6745 -0.2240 -0.4153
C -0.4197 -1.1913 -1.3216
O 0.5857 -1.8392 -1.3607
C -1.6073 -1.2916 -2.2498
Cl -1.4380 -2.6073 -3.4050
O 0.2984 1.4674 0.7444
C 0.9951 2.2782 -0.0777
F 0.7303 3.5223 0.2631
F 0.6743 2.1055 -1.3603
F 2.3105 2.0800 0.0219
H 0.0917 -0.7758 3.8198
H 0.2306 0.9198 3.0893
H 0.2329 -1.7611 1.5868
H 1.3412 -0.1358 -0.0361
H -2.5075 -1.4459 -1.6620
H -1.7052 -0.3544 -2.7913

19
C=C[C@@H](OC(=O)CCl)OC(F)(F)F conformer 4, 3.4 kJ/mol
C 1.7365 2.1820 0.8656
C 0.9204 1.5973 -0.0044
C -0.0389 0.5098 0.3430
O 0.1970 -0.6197 -0.5056
C -0.6092 -0.7293 -1.5758
O -1.4830 0.0448 -1.8590
C -0.2640 -1.9558 -2.3805
Cl 1.2295 -1.6545 -3.2974
O 0.1886 0.0705 1.6595
C -0.8959 -0.3940 2.3120
F -1.8216 0.5516 2.4816
F -1.4873 -1.4021 1.6698
F -0.5048 -0.8162 3.4963
H 1.7555 1.8882 1.9039
H 2.4035 2.9682 0.5465
H 0.8963 1.8902 -1.0459
H -1.0721 0.8261 0.2098
H -1.0614 -2.1490 -3.0871
H -0.0890 -2.8079 -1.7323

### C=C[C@@H](OC(=O)CCl)c1ccc(C#N)cc1

1: C1-C2-C3-O4 1°; C2-C3-O4-C5 -155°; C3-O4-C5-O6 1°; O4-C5-C7-Cl8 -38°; C2-C3-C9-C10 129° | 0.0
2: C1-C2-C3-O4 -131°; C2-C3-O4-C5 -161°; C3-O4-C5-O6 6°; O4-C5-C7-Cl8 69°; C2-C3-C9-C10 104° | 0.4
3: C1-C2-C3-O4 -1°; C2-C3-O4-C5 -155°; C3-O4-C5-O6 3°; O4-C5-C7-Cl8 -177°; C2-C3-C9-C10 -50° | 1.1
4: C1-C2-C3-O4 -132°; C2-C3-O4-C5 -157°; C3-O4-C5-O6 3°; O4-C5-C7-Cl8 -174°; C2-C3-C9-C10 110° | 2.0
5: C1-C2-C3-O4 114°; C2-C3-O4-C5 -86°; C3-O4-C5-O6 -4°; O4-C5-C7-Cl8 173°; C2-C3-C9-C10 -83° | 3.5

### C=C[C@@H](OC(=O)CF)C1CC1

1: C1-C2-C3-O4 0°; C2-C3-O4-C5 -143°; C3-O4-C5-O6 0°; O4-C5-C7-F8 -4°; C2-C3-C9-C10 86° | 0.0
2: C1-C2-C3-O4 123°; C2-C3-O4-C5 -142°; C3-O4-C5-O6 0°; O4-C5-C7-F8 179°; C2-C3-C9-C10 88° | 0.5
3: C1-C2-C3-O4 113°; C2-C3-O4-C5 -88°; C3-O4-C5-O6 -4°; O4-C5-C7-F8 175°; C2-C3-C9-C10 88° | 1.1
4: C1-C2-C3-O4 116°; C2-C3-O4-C5 -88°; C3-O4-C5-O6 -2°; O4-C5-C7-F8 -1°; C2-C3-C9-C10 -83° | 3.4
5: C1-C2-C3-O4 128°; C2-C3-O4-C5 -156°; C3-O4-C5-O6 0°; O4-C5-C7-F8 178°; C2-C3-C9-C10 -35° | 4.8